Reaction enthalpies from bond strengths (computed, gas phase, 298.15 K, bond dissociation enthalpies in kcal/mol, machine-learned potential, ±0.5 kcal/mol):

COC(=O)C(=O)CC(=O)CO + BrBr (bromine) → OCBr + COC(=O)C(=O)CC(=O)Br
Broken: C-C in COC(=O)C(=O)CC(=O)CO 83.4, Br-Br in BrBr (bromine) 46.0
Formed: C-Br in OCBr 68.7, C-Br in COC(=O)C(=O)CC(=O)Br 68.3
ΔH = 129.4 - 137.0 = -7.6 kcal/mol

COC(=O)C=[N+]=[N-] + N (ammonia) → CON + [N-]=[N+]=CC=O
Broken: O-C in COC(=O)C=[N+]=[N-] 97.1, N-H in N (ammonia) 107.2
Formed: O-N in CON 55.3, C-H in [N-]=[N+]=CC=O 88.6
ΔH = 204.3 - 143.9 = 60.4 kcal/mol